**Conformers of CC(=O)N/C=C\CBr (computed, isolated molecules, atoms numbered as in the SMILES, hydrogens last, ±0.4 kJ/mol)**

conformer  shape                                                   energy above the lowest (kJ/mol)
1          C1-C2-N4-C5 171°; C2-N4-C5-C6 175°; C5-C6-C7-Br8 72°    0.00
2          C1-C2-N4-C5 -4°; C2-N4-C5-C6 173°; C5-C6-C7-Br8 76°     8.58
3          C1-C2-N4-C5 170°; C2-N4-C5-C6 52°; C5-C6-C7-Br8 133°    18.07
4          C1-C2-N4-C5 -174°; C2-N4-C5-C6 -46°; C5-C6-C7-Br8 124°  26.09